Calculated proton affinities (isolated molecules, 298.15 K, ±2 kJ/mol):

**NC(=O)CC=CC(=O)CCO**

ion formed	atom	proton affinity (kJ/mol)
NC(=[OH+])CC=CC(=O)CCO	O	935
NC(=O)CC=CC(=[OH+])CCO	O	902

**NC(=O)CC=CC(=O)CCc1ccccc1**

ion formed	atom	proton affinity (kJ/mol)
NC(=[OH+])CC=CC(=O)CCc1ccccc1	O	948

**NC(=O)CC=CC(=O)CCl**

ion formed	atom	proton affinity (kJ/mol)
NC(=[OH+])CC=CC(=O)CCl	O	885
NC(=O)CC=CC(=[OH+])CCl	O	853

**NC(=O)CC=CC(=O)C[N+](=O)[O-]**

ion formed	atom	proton affinity (kJ/mol)
NC(=[OH+])CC=CC(=O)C[N+](=O)[O-]	O	881

**NC(=O)CC=CC(=O)Cc1ccccc1**

ion formed	atom	proton affinity (kJ/mol)
NC(=[OH+])CC=CC(=O)Cc1ccccc1	O	940

**NCC(=O)C=CCBr**

ion formed	atom	proton affinity (kJ/mol)
[NH3+]CC(=O)C=CCBr	N	914
NCC(=[OH+])C=CCBr	O	895

**NCC(=O)C=CCC(N)=O**

ion formed	atom	proton affinity (kJ/mol)
NC(=O)CC=CC(=O)C[NH3+]	N	961

**NCC(=O)C=CCC1CC1**

ion formed	atom	proton affinity (kJ/mol)
[NH3+]CC(=O)C=CCC1CC1	N	935
NCC(=[OH+])C=CCC1CC1	O	918